## Conformers (calculated, gas phase, atoms numbered as in the SMILES, hydrogens last, from a machine-learned potential, ±0.1 kcal/mol)

### COc1nnccc1C#C[C@H]1CCOC1

conformer	shape	ΔE (kcal/mol)
1	C1-O2-C3-N4 0°	0.00
2	C1-O2-C3-N4 0°	0.01
3	C1-O2-C3-N4 0°	0.21
4	C1-O2-C3-N4 -1°	0.34
5	C1-O2-C3-N4 0°	0.39

### CC(=O)N[C@]1(/N=C\c2ncc(CN)o2)CC[C@@](O)(OC(F)(F)F)S1

conformer	shape	ΔE (kcal/mol)
1	C1-C2-N4-C5 180°; C2-N4-C5-N6 -179°; N4-C5-N6-C7 59°; N6-C7-C8-N9 -171°; C10-C11-C12-N13 131°; hydrogen bond O18-H···O3 1.82 Å	0.00
2	C1-C2-N4-C5 166°; C2-N4-C5-N6 -180°; N4-C5-N6-C7 74°; N6-C7-C8-N9 -39°; C10-C11-C12-N13 109°; hydrogen bond N4-H···N9 2.26 Å; hydrogen bond O18-H···O3 1.84 Å	0.83
3	C1-C2-N4-C5 -180°; C2-N4-C5-N6 -178°; N4-C5-N6-C7 -61°; N6-C7-C8-N9 1°; C10-C11-C12-N13 -114°; hydrogen bond O18-H···O3 1.76 Å	3.16
4	C1-C2-N4-C5 176°; C2-N4-C5-N6 -65°; N4-C5-N6-C7 -31°; N6-C7-C8-N9 140°; C10-C11-C12-N13 -107°	4.30
5	C1-C2-N4-C5 -18°; C2-N4-C5-N6 -52°; N4-C5-N6-C7 -34°; N6-C7-C8-N9 146°; C10-C11-C12-N13 -122°; hydrogen bond N13-H···O3 2.24 Å	4.98

### C=C[C@H](C[C@@H](C=C)S(C)(=O)=O)[S@](C)=O

conformer	shape	ΔE (kcal/mol)
1	C1-C2-C3-C4 -126°; C2-C3-C4-C5 165°; C3-C4-C5-C6 161°; C4-C5-C6-C7 -119°; C4-C5-S8-C9 176°	0.00
2	C1-C2-C3-C4 -125°; C2-C3-C4-C5 68°; C3-C4-C5-C6 68°; C4-C5-C6-C7 -123°; C4-C5-S8-C9 176°	0.98
3	C1-C2-C3-C4 -116°; C2-C3-C4-C5 -69°; C3-C4-C5-C6 84°; C4-C5-C6-C7 -125°; C4-C5-S8-C9 175°	1.89
4	C1-C2-C3-C4 -129°; C2-C3-C4-C5 68°; C3-C4-C5-C6 -70°; C4-C5-C6-C7 -116°; C4-C5-S8-C9 163°	2.97

### C=C[C@@H](C[C@@H](C=C)S(C)(=O)=O)[S@](C)=O

conformer	shape	ΔE (kcal/mol)
1	C1-C2-C3-C4 -9°; C2-C3-C4-C5 -176°; C3-C4-C5-C6 74°; C4-C5-C6-C7 -114°; C4-C5-S8-C9 175°	0.00
2	C1-C2-C3-C4 137°; C2-C3-C4-C5 -87°; C3-C4-C5-C6 172°; C4-C5-C6-C7 8°; C4-C5-S8-C9 -51°	1.71
3	C1-C2-C3-C4 119°; C2-C3-C4-C5 -180°; C3-C4-C5-C6 55°; C4-C5-C6-C7 -123°; C4-C5-S8-C9 172°	2.09
4	C1-C2-C3-C4 120°; C2-C3-C4-C5 -178°; C3-C4-C5-C6 61°; C4-C5-C6-C7 -126°; C4-C5-S8-C9 62°	2.66
5	C1-C2-C3-C4 117°; C2-C3-C4-C5 -173°; C3-C4-C5-C6 -76°; C4-C5-C6-C7 -113°; C4-C5-S8-C9 165°	3.35